**Interaction energies (computed, gas phase, molecules kept rigid in the shapes that they have in contact, zero with the same shapes far apart, ±0.4 kJ/mol)**

O=C(O)/C=C/S and methane (C), H···C

{"distance_angstrom": 2.01, "energy_kj_per_mol": -2}
{"distance_angstrom": 2.21, "energy_kj_per_mol": -7}
{"distance_angstrom": 2.41, "energy_kj_per_mol": -8}
{"distance_angstrom": 2.61, "energy_kj_per_mol": -7}
{"distance_angstrom": 2.81, "energy_kj_per_mol": -6}
{"distance_angstrom": 3.11, "energy_kj_per_mol": -4}
{"distance_angstrom": 3.41, "energy_kj_per_mol": -3}
{"distance_angstrom": 3.91, "energy_kj_per_mol": -2}
{"distance_angstrom": 4.41, "energy_kj_per_mol": -1}
{"distance_angstrom": 5.41, "energy_kj_per_mol": 0}
{"distance_angstrom": 6.41, "energy_kj_per_mol": 0}
{"distance_angstrom": 8.41, "energy_kj_per_mol": 0}

pyrrole (c1cc[nH]c1) and ammonia (N), H···N

{"distance_angstrom": 1.64, "energy_kj_per_mol": -12}
{"distance_angstrom": 1.84, "energy_kj_per_mol": -26}
{"distance_angstrom": 2.04, "energy_kj_per_mol": -29}
{"distance_angstrom": 2.24, "energy_kj_per_mol": -27}
{"distance_angstrom": 2.44, "energy_kj_per_mol": -24}
{"distance_angstrom": 2.74, "energy_kj_per_mol": -19}
{"distance_angstrom": 3.04, "energy_kj_per_mol": -14}
{"distance_angstrom": 3.54, "energy_kj_per_mol": -9}
{"distance_angstrom": 4.04, "energy_kj_per_mol": -6}
{"distance_angstrom": 5.04, "energy_kj_per_mol": -3}
{"distance_angstrom": 6.04, "energy_kj_per_mol": -1}
{"distance_angstrom": 8.04, "energy_kj_per_mol": -1}

C[C@@H](O)[N+](=O)[O-] and ammonia (N), H···N

{"distance_angstrom": 1.43, "energy_kj_per_mol": -17}
{"distance_angstrom": 1.63, "energy_kj_per_mol": -41}
{"distance_angstrom": 1.83, "energy_kj_per_mol": -46}
{"distance_angstrom": 2.03, "energy_kj_per_mol": -43}
{"distance_angstrom": 2.23, "energy_kj_per_mol": -38}
{"distance_angstrom": 2.53, "energy_kj_per_mol": -29}
{"distance_angstrom": 2.83, "energy_kj_per_mol": -21}
{"distance_angstrom": 3.33, "energy_kj_per_mol": -13}
{"distance_angstrom": 3.83, "energy_kj_per_mol": -8}
{"distance_angstrom": 4.83, "energy_kj_per_mol": -3}
{"distance_angstrom": 5.83, "energy_kj_per_mol": -2}
{"distance_angstrom": 7.83, "energy_kj_per_mol": -1}

c1cscn1 and hydrogen chloride (Cl), N···H

{"distance_angstrom": 1.41, "energy_kj_per_mol": -14}
{"distance_angstrom": 1.61, "energy_kj_per_mol": -31}
{"distance_angstrom": 1.81, "energy_kj_per_mol": -35}
{"distance_angstrom": 2.01, "energy_kj_per_mol": -33}
{"distance_angstrom": 2.21, "energy_kj_per_mol": -29}
{"distance_angstrom": 2.51, "energy_kj_per_mol": -22}
{"distance_angstrom": 2.81, "energy_kj_per_mol": -16}
{"distance_angstrom": 3.31, "energy_kj_per_mol": -10}
{"distance_angstrom": 3.81, "energy_kj_per_mol": -6}
{"distance_angstrom": 4.81, "energy_kj_per_mol": -3}
{"distance_angstrom": 5.81, "energy_kj_per_mol": -1}
{"distance_angstrom": 7.81, "energy_kj_per_mol": -1}